**Calculated conformers (gas phase, atoms numbered as in the SMILES, hydrogens last, from a machine-learned potential, ±0.1 kcal/mol)**

**CC(=O)Nc1ccc(S(C)(=O)=O)c2c1CCC2**

{"conformer": "1", "shape": "C1-C2-N4-C5 178°; C2-N4-C5-C6 -3°; C7-C8-S9-C10 99°", "delta_e_kcal_per_mol": 0.00}
{"conformer": "2", "shape": "C1-C2-N4-C5 -177°; C2-N4-C5-C6 1°; C7-C8-S9-C10 -105°", "delta_e_kcal_per_mol": 0.10}
{"conformer": "3", "shape": "C1-C2-N4-C5 177°; C2-N4-C5-C6 4°; C7-C8-S9-C10 -105°", "delta_e_kcal_per_mol": 0.12}
{"conformer": "4", "shape": "C1-C2-N4-C5 172°; C2-N4-C5-C6 -123°; C7-C8-S9-C10 103°", "delta_e_kcal_per_mol": 1.73}
{"conformer": "5", "shape": "C1-C2-N4-C5 177°; C2-N4-C5-C6 1°; C7-C8-S9-C10 -14°", "delta_e_kcal_per_mol": 2.50}

**CC(C)c1csc(C[C@H](O)c2ccccn2)c1**

{"conformer": "1", "shape": "C1-C2-C4-C5 14°; S6-C7-C8-C9 72°; C7-C8-C9-O10 -176°; C8-C9-O10-H29 -100°; C8-C9-C11-C12 -82°; hydrogen bond O10-H···N16 2.02 Å", "delta_e_kcal_per_mol": 0.00}
{"conformer": "2", "shape": "C1-C2-C4-C5 123°; S6-C7-C8-C9 74°; C7-C8-C9-O10 -176°; C8-C9-O10-H29 -99°; C8-C9-C11-C12 -82°; hydrogen bond O10-H···N16 2.02 Å", "delta_e_kcal_per_mol": 0.00}
{"conformer": "3", "shape": "C1-C2-C4-C5 12°; S6-C7-C8-C9 75°; C7-C8-C9-O10 -177°; C8-C9-O10-H29 -98°; C8-C9-C11-C12 -84°; hydrogen bond O10-H···N16 2.04 Å", "delta_e_kcal_per_mol": 0.01}
{"conformer": "4", "shape": "C1-C2-C4-C5 -122°; S6-C7-C8-C9 -77°; C7-C8-C9-O10 70°; C8-C9-O10-H29 -105°; C8-C9-C11-C12 -71°; hydrogen bond O10-H···N16 1.99 Å", "delta_e_kcal_per_mol": 0.61}
{"conformer": "5", "shape": "C1-C2-C4-C5 115°; S6-C7-C8-C9 -107°; C7-C8-C9-O10 -174°; C8-C9-O10-H29 -101°; C8-C9-C11-C12 -82°; hydrogen bond O10-H···N16 2.01 Å", "delta_e_kcal_per_mol": 0.73}

**Nc1ccc(CO)o1**

{"conformer": "1", "shape": "H9-N1-C2-C3 149°; C4-C5-C6-O7 -107°; C5-C6-O7-H15 -59°", "delta_e_kcal_per_mol": 0.00}
{"conformer": "2", "shape": "H9-N1-C2-C3 20°; C4-C5-C6-O7 17°; C5-C6-O7-H15 55°", "delta_e_kcal_per_mol": 1.02}
{"conformer": "3", "shape": "H9-N1-C2-C3 142°; C4-C5-C6-O7 -3°; C5-C6-O7-H15 174°", "delta_e_kcal_per_mol": 2.22}

**CN(/C=C\[C@H]1CO1)CCC#N**

{"conformer": "1", "shape": "C1-N2-C3-C4 -178°; C3-C4-C5-C6 -163°; C1-N2-C8-C9 -92°; N2-C8-C9-C10 62°", "delta_e_kcal_per_mol": 0.00}
{"conformer": "2", "shape": "C1-N2-C3-C4 170°; C3-C4-C5-C6 -150°; C1-N2-C8-C9 -76°; N2-C8-C9-C10 176°", "delta_e_kcal_per_mol": 0.66}
{"conformer": "3", "shape": "C1-N2-C3-C4 -6°; C3-C4-C5-C6 -126°; C1-N2-C8-C9 73°; N2-C8-C9-C10 180°", "delta_e_kcal_per_mol": 0.98}

**ON[C@H]1NCCC[C@H]2[C@H]3CC[C@H](C(F)(F)F)C[C@H]3CC[C@@H]2S1**

{"conformer": "1", "shape": "H23-O1-N2-C3 88°; O1-N2-C3-N4 159°; C11-C12-C13-F14 -62°; C7 on C8 equatorial; C10 on C9 axial; C17 on C18 equatorial; S22 on C21 equatorial; C8 on C9 equatorial; C13 on C12 equatorial; C19 on C18 axial", "delta_e_kcal_per_mol": 0.00}
{"conformer": "2", "shape": "H23-O1-N2-C3 -32°; O1-N2-C3-N4 47°; C11-C12-C13-F14 -62°; C7 on C8 equatorial; C10 on C9 axial; C17 on C18 equatorial; S22 on C21 equatorial; C8 on C9 equatorial; C13 on C12 equatorial; C19 on C18 axial; hydrogen bond O1-H···N4 2.04 Å", "delta_e_kcal_per_mol": 3.13}
{"conformer": "3", "shape": "H23-O1-N2-C3 124°; O1-N2-C3-N4 -74°; C11-C12-C13-F14 58°; C7 on C8 equatorial; C10 on C9 axial; C17 on C18 equatorial; S22 on C21 equatorial; C8 on C9 equatorial; C13 on C12 equatorial; C19 on C18 axial", "delta_e_kcal_per_mol": 3.97}
{"conformer": "4", "shape": "H23-O1-N2-C3 122°; O1-N2-C3-N4 41°; C11-C12-C13-F14 178°; C7 on C8 equatorial; C10 on C9 axial; C17 on C18 equatorial; S22 on C21 equatorial; C8 on C9 equatorial; C13 on C12 equatorial; C19 on C18 axial", "delta_e_kcal_per_mol": 4.69}
{"conformer": "5", "shape": "H23-O1-N2-C3 94°; O1-N2-C3-N4 164°; C11-C12-C13-F14 -62°", "delta_e_kcal_per_mol": 5.90}

**Oc1nccn1/C=N/c1ccc2ccccc2c1**

{"conformer": "1", "shape": "H19-O1-C2-N3 179°; C5-N6-C7-N8 -178°; C7-N8-C9-C10 -137°; hydrogen bond O1-H···N8 1.83 Å", "delta_e_kcal_per_mol": 0.00}
{"conformer": "2", "shape": "H19-O1-C2-N3 0°; C5-N6-C7-N8 2°; C7-N8-C9-C10 -137°", "delta_e_kcal_per_mol": 0.75}
{"conformer": "3", "shape": "H19-O1-C2-N3 -1°; C5-N6-C7-N8 -176°; C7-N8-C9-C10 -135°", "delta_e_kcal_per_mol": 5.16}